**Bond dissociation enthalpies of O=C1CC(=O)NC(=O)N1, computed (isolated molecules, 298.15 K, from a machine-learned potential, ±0.5 kcal/mol)**

{"bond": "N-H", "radicals_formed": "O=C1CC(=O)NC(=O)[N]1 + [H]", "bond_dissociation_enthalpy_kcal_per_mol": 120.6}
{"bond": "C-H", "radicals_formed": "O=C1[CH]C(=O)NC(=O)N1 + [H]", "bond_dissociation_enthalpy_kcal_per_mol": 91.9}